Bond dissociation enthalpies (computed, gas phase, 298.15 K, some bonds left out, ±0.5 kcal/mol)

COOC(=O)CC(F)F

bond	radicals formed	bond dissociation enthalpy (kcal/mol)
C-O	methyl radical, [CH3] + [O]OC(=O)CC(F)F	75.9
O-O	methoxy radical, C[O] + [O]C(=O)CC(F)F	38.5
C-O	CO[O] + O=[C]CC(F)F	78.8
C-C	[CH2]C(=O)OOC + F[CH]F	90.7
C-F	COOC(=O)C[CH]F + fluorine atom, [F]	121.3
C-H	COOC(=O)[CH]C(F)F + hydrogen atom, [H]	99.1
C-H	COOC(=O)C[C](F)F + hydrogen atom, [H]	103.3

COOC(=O)CC1CCC1

bond	radicals formed	bond dissociation enthalpy (kcal/mol)
C-O	methyl radical, [CH3] + [O]OC(=O)CC1CCC1	74.1
O-O	methoxy radical, C[O] + [O]C(=O)CC1CCC1	36.6
C-O	CO[O] + O=[C]CC1CCC1	77.7
C-C	[CH2]C(=O)OOC + [CH]1CCC1	87.6
C-H	COOC(=O)[CH]C1CCC1 + hydrogen atom, [H]	93.6
C-H	COOC(=O)C[C]1CCC1 + hydrogen atom, [H]	98.7
C-H	COOC(=O)CC1[CH]CC1 + hydrogen atom, [H]	100.5
C-H	COOC(=O)CC1C[CH]C1 + hydrogen atom, [H]	100.1

COOC(=O)CC=O

bond	radicals formed	bond dissociation enthalpy (kcal/mol)
C-O	methyl radical, [CH3] + [O]OC(=O)CC=O	75.3
O-O	methoxy radical, C[O] + [O]C(=O)CC=O	38.1
C-O	CO[O] + O=[C]CC=O	77.7
C-C	[CH2]C(=O)OOC + formyl radical, [CH]=O	77.9
C-H	COOC(=O)[CH]C=O + hydrogen atom, [H]	91.5
C-H	COOC(=O)C[C]=O + hydrogen atom, [H]	89.9